**Computed enthalpies of isomers of C17H18FN3OS2 (gas phase, 298.15 K, ±0.3 kcal/mol)**

isomer: relative enthalpy (kcal/mol)
- CC(=O)[C@H](S)Nc1cc(F)cc(/N=C/N2CCc3sccc32)c1C: 0.0
- CC(=O)[C@H](S)Nc1cc(F)cc(/N=C\N2CCc3sccc32)c1C: 3.2